## Computed acidities (gas phase, 298.15 K, machine-learned potential, ±2 kJ/mol)

### CC(=O)OCC(C)(C)N

| ion formed | atom | deprotonation enthalpy (kJ/mol) |
| --- | --- | --- |
| [CH2-]C(=O)OCC(C)(C)N | C | 1533.1 |
| CC(=O)OCC(C)(C)[NH-] | N | 1617.1 |

### CN(C)CCC#N

| ion formed | atom | deprotonation enthalpy (kJ/mol) |
| --- | --- | --- |
| CN(C)C[CH-]C#N | C | 1543.1 |

### CC(=O)C1(C#N)CCN1

| ion formed | atom | deprotonation enthalpy (kJ/mol) |
| --- | --- | --- |
| [CH2-]C(=O)C1(C#N)CCN1 | C | 1464.3 |
| CC(=O)C1(C#N)CC[N-]1 | N | 1527.5 |

### C=C(C)C(N)C(=O)NC

| ion formed | atom | deprotonation enthalpy (kJ/mol) |
| --- | --- | --- |
| C=C(C)C(N)C(=O)[N-]C | N | 1491.7 |
| C=C(C)[C-](N)C(=O)NC | C | 1514.9 |
| C=C(C)C([NH-])C(=O)NC | N | 1574.8 |

### nitrocyclopropane, O=[N+]([O-])C1CC1

| ion formed | atom | deprotonation enthalpy (kJ/mol) |
| --- | --- | --- |
| O=[N+]([O-])[C-]1CC1 | C | 1547.2 |

### CCC(Br)OC(C)=O

| ion formed | atom | deprotonation enthalpy (kJ/mol) |
| --- | --- | --- |
| [CH2-]C(=O)OC(Br)CC | C | 1499.5 |

### NCc1cc(O)ccn1

| ion formed | atom | deprotonation enthalpy (kJ/mol) |
| --- | --- | --- |
| NCc1cc([O-])ccn1 | O | 1409.5 |
| [NH-]Cc1cc(O)ccn1 | N | 1621.2 |